**Bond dissociation enthalpy by substituent, calculated (gas phase, 298.15 K, machine-learned potential, ±2 kJ/mol)**

| substituent | molecule | product | bond dissociation enthalpy (kJ/mol) |
| --- | --- | --- | --- |
| methoxy | COCNC(=O)NCBr | COCNC(=O)N[CH]Br + [H] | 402.5 |
| amino | NCNC(=O)NCBr | NCNC(=O)N[CH]Br + [H] | 404.2 |
| carboxy | O=C(O)CNC(=O)NCBr | O=C(O)CNC(=O)N[CH]Br + [H] | 402.6 |
| acetyl | CC(=O)CNC(=O)NCBr | CC(=O)CNC(=O)N[CH]Br + [H] | 404.6 |
| tert-butyl | CC(C)(C)CNC(=O)NCBr | CC(C)(C)CNC(=O)N[CH]Br + [H] | 406.3 |
| cyclopropyl | O=C(NCBr)NCC1CC1 | O=C(N[CH]Br)NCC1CC1 + [H] | 405.6 |
| carbamoyl | NC(=O)CNC(=O)NCBr | NC(=O)CNC(=O)N[CH]Br + [H] | 405.0 |
| formyl | O=CCNC(=O)NCBr | O=CCNC(=O)N[CH]Br + [H] | 404.9 |
| ethynyl | C#CCNC(=O)NCBr | C#CCNC(=O)N[CH]Br + [H] | 405.2 |
| benzyl | O=C(NCBr)NCCc1ccccc1 | O=C(N[CH]Br)NCCc1ccccc1 + [H] | 404.2 |
| trifluoromethyl | O=C(NCBr)NCC(F)(F)F | O=C(N[CH]Br)NCC(F)(F)F + [H] | 405.6 |
| mercapto | O=C(NCS)NCBr | O=C(N[CH]Br)NCS + [H] | 405.1 |

| substituent | molecule | product | bond dissociation enthalpy (kJ/mol) |
| --- | --- | --- | --- |
| fluoro | C=C(C)CNC(=O)C(N)F | C=C(C)C[N]C(=O)C(N)F + [H] | 455.8 |
| phenoxy | C=C(C)CNC(=O)C(N)Oc1ccccc1 | C=C(C)C[N]C(=O)C(N)Oc1ccccc1 + [H] | 455.0 |
| H | C=C(C)CNC(=O)CN | C=C(C)C[N]C(=O)CN + [H] | 456.7 |
| isopropyl | C=C(C)CNC(=O)C(N)C(C)C | C=C(C)C[N]C(=O)C(N)C(C)C + [H] | 457.0 |
| dimethylphosphino | C=C(C)CNC(=O)C(N)P(C)C | C=C(C)C[N]C(=O)C(N)P(C)C + [H] | 456.6 |
| 2-thienyl | C=C(C)CNC(=O)C(N)c1cccs1 | C=C(C)C[N]C(=O)C(N)c1cccs1 + [H] | 461.4 |
| tert-butyl | C=C(C)CNC(=O)C(N)C(C)(C)C | C=C(C)C[N]C(=O)C(N)C(C)(C)C + [H] | 457.1 |